## Reaction thermochemistry (calculated, isolated molecules, 298.15 K, machine-learned potential, ±4 kJ/mol)

reaction: ΔH (kJ/mol)
O=C(O)Cc1cc(-c2ccccc2)n[nH]1 + C → CCc1cc(-c2ccccc2)n[nH]1 + O=CO: 40.8
O=C(O)Cc1cc(-c2ccccc2)n[nH]1 + O[N+](=O)[O-] → O=C(O)Cc1cc(-c2cccc([N+](=O)[O-])c2)n[nH]1 + O: -131.6
O=C(O)Cc1cc(-c2ccccc2)n[nH]1 + ClCl → O=C(O)Cc1[nH]nc(-c2ccccc2)c1Cl + Cl: -110.7
O=C(O)Cc1cc(-c2ccccc2)n[nH]1 + CN → CNC(=O)Cc1cc(-c2ccccc2)n[nH]1 + O: -33.8
O=C(O)Cc1cc(-c2ccccc2)n[nH]1 + O[N+](=O)[O-] → O=C(O)Cc1cc(-c2ccccc2[N+](=O)[O-])n[nH]1 + O: -109.6
O=C(O)Cc1cc(-c2ccccc2)n[nH]1 + C → CC(=O)O + Cc1cc(-c2ccccc2)n[nH]1: 8.0
O=C(O)Cc1cc(-c2ccccc2)n[nH]1 + ClCl → O=C(O)C(Cl)c1cc(-c2ccccc2)n[nH]1 + Cl: -99.0
O=C(O)Cc1cc(-c2ccccc2)n[nH]1 + ClCl → O=C(O)Cc1cc(-c2cccc(Cl)c2)n[nH]1 + Cl: -124.3